**Reaction enthalpies from bond strengths (calculated, gas phase, 298.15 K, bond dissociation enthalpies in kJ/mol, machine-learned potential, ±2 kJ/mol)**

CC(=O)Oc1ccc(Cl)o1 + hydrogen bromide (Br) -> Clc1ccc(Br)o1 + acetic acid (CC(=O)O)
Broken: C-O in CC(=O)Oc1ccc(Cl)o1 444.1, Br-H in hydrogen bromide (Br) 364.7
Formed: C-Br in Clc1ccc(Br)o1 359.7, O-H in acetic acid (CC(=O)O) 457.3
ΔH = 808.8 - 817.0 = -8.2 kJ/mol

CC(=O)c1ccc(C(C)(C)C)o1 + hydrogen chloride (Cl) -> CC(C)(C)c1ccc(C(=O)CCl)o1 + hydrogen ([H][H])
Broken: C-H in CC(=O)c1ccc(C(C)(C)C)o1 402.4, Cl-H in hydrogen chloride (Cl) 431.1
Formed: C-Cl in CC(C)(C)c1ccc(C(=O)CCl)o1 314.3, H-H in hydrogen ([H][H]) 435.4
ΔH = 833.5 - 749.7 = 83.8 kJ/mol